Computed conformers (gas phase, atoms numbered as in the SMILES, hydrogens last, from a machine-learned potential, ±0.4 kJ/mol)

**O=C(/C=C/[C@@H](O)c1cccs1)C(F)(F)F**

conformer  shape                                                                                       ΔE (kJ/mol)
1          O1-C2-C3-C4 1°; C3-C4-C5-O6 -3°; C4-C5-O6-H19 169°; C4-C5-C7-C8 120°; O1-C2-C12-F13 122°    0.0
2          O1-C2-C3-C4 -2°; C3-C4-C5-O6 -5°; C4-C5-O6-H19 169°; C4-C5-C7-C8 117°; O1-C2-C12-F13 119°   0.1
3          O1-C2-C3-C4 179°; C3-C4-C5-O6 -3°; C4-C5-O6-H19 168°; C4-C5-C7-C8 117°; O1-C2-C12-F13 121°  2.2
4          O1-C2-C3-C4 -1°; C3-C4-C5-O6 -6°; C4-C5-O6-H19 163°; C4-C5-C7-C8 -48°; O1-C2-C12-F13 -122°  2.5
5          O1-C2-C3-C4 180°; C3-C4-C5-O6 -5°; C4-C5-O6-H19 166°; C4-C5-C7-C8 -66°; O1-C2-C12-F13 120°  5.3

**O=C(/C=C\[C@@H](O)c1cccs1)C(F)(F)F**

conformer  shape                                                                                                                      ΔE (kJ/mol)
1          O1-C2-C3-C4 8°; C3-C4-C5-O6 150°; C4-C5-O6-H19 174°; C4-C5-C7-C8 104°; O1-C2-C12-F13 121°                                  0.0
2          O1-C2-C3-C4 10°; C3-C4-C5-O6 148°; C4-C5-O6-H19 175°; C4-C5-C7-C8 -86°; O1-C2-C12-F13 120°                                 2.4
3          O1-C2-C3-C4 -17°; C3-C4-C5-O6 75°; C4-C5-O6-H19 -75°; C4-C5-C7-C8 -115°; O1-C2-C12-F13 2°; hydrogen bond O6-H···O1 2.07 Å  5.2

**O=C(/C=C/[C@@H](O)c1ccncc1)B(O)O**

conformer  shape                                                                                                                        ΔE (kJ/mol)
1          O1-C2-C3-C4 180°; C3-C4-C5-O6 121°; C4-C5-O6-H19 -56°; C4-C5-C7-C8 69°; O1-C2-B13-O14 -1°; hydrogen bond O14-H···O1 2.17 Å   0.0
2          O1-C2-C3-C4 0°; C3-C4-C5-O6 131°; C4-C5-O6-H19 176°; C4-C5-C7-C8 -83°; O1-C2-B13-O14 -179°; hydrogen bond O15-H···O1 2.27 Å  7.9
3          O1-C2-C3-C4 -2°; C3-C4-C5-O6 117°; C4-C5-O6-H19 59°; C4-C5-C7-C8 -140°; O1-C2-B13-O14 1°; hydrogen bond O14-H···O1 2.28 Å    9.8
4          O1-C2-C3-C4 2°; C3-C4-C5-O6 123°; C4-C5-O6-H19 -54°; C4-C5-C7-C8 -99°; O1-C2-B13-O14 -1°; hydrogen bond O14-H···O1 2.23 Å    22.7

**O=C(/C=C\[C@@H](O)c1ccncc1)B(O)O**

conformer  shape                                                                                                                                                        ΔE (kJ/mol)
1          O1-C2-C3-C4 -21°; C3-C4-C5-O6 73°; C4-C5-O6-H19 -71°; C4-C5-C7-C8 60°; O1-C2-B13-O14 3°; hydrogen bond O6-H···O1 1.99 Å; hydrogen bond O14-H···O1 2.28 Å     0.0
2          O1-C2-C3-C4 22°; C3-C4-C5-O6 -63°; C4-C5-O6-H19 63°; C4-C5-C7-C8 -146°; O1-C2-B13-O14 177°; hydrogen bond O6-H···O1 1.86 Å; hydrogen bond O15-H···O1 2.29 Å  4.7
3          O1-C2-C3-C4 -147°; C3-C4-C5-O6 113°; C4-C5-O6-H19 -59°; C4-C5-C7-C8 61°; O1-C2-B13-O14 7°; hydrogen bond O14-H···O1 2.16 Å                                   17.7
4          O1-C2-C3-C4 24°; C3-C4-C5-O6 138°; C4-C5-O6-H19 179°; C4-C5-C7-C8 94°; O1-C2-B13-O14 3°; hydrogen bond O14-H···O1 2.23 Å                                     19.0
5          O1-C2-C3-C4 -23°; C3-C4-C5-O6 74°; C4-C5-O6-H19 -70°; C4-C5-C7-C8 66°; O1-C2-B13-O14 -168°; hydrogen bond O6-H···O1 1.98 Å                                   29.2